Calculated positions (Å), relaxed molecules. Atoms in the order of the SMILES, hydrogens last

**FC[C@@H]1CC[C@@H]1C(F)F**

{"atoms": ["F", "C", "C", "C", "C", "C", "C", "F", "F", "H", "H", "H", "H", "H", "H", "H", "H", "H"],
 "positions": [[0.982, 1.615, 0.917], [1.13, 0.298, 1.356], [0.661, -0.667, 0.3], [1.206, -0.371, -1.12], [-0.167, 0.226, -1.501], [-0.773, -0.45, -0.252], [-1.752, 0.339, 0.559], [-2.933, 0.436, -0.112], [-2.013, -0.311, 1.732], [0.557, 0.2, 2.277], [2.189, 0.149, 1.566], [0.849, -1.672, 0.681], [2.063, 0.296, -1.177], [1.425, -1.285, -1.667], [-0.59, -0.058, -2.46], [-0.174, 1.311, -1.409], [-1.241, -1.404, -0.493], [-1.423, 1.348, 0.804]]}

Angles: F1–C2–C3 111°, C2–C3–C4 114°, C2–C3–C6 117°, C4–C3–C6 88°, C3–C4–C5 89°, C4–C5–C6 89°, C3–C6–C5 89°, C3–C6–C7 119°, C5–C6–C7 118°, C6–C7–F8 110°, C6–C7–F9 110°, F8–C7–F9 107°

**C=C/C=C(/C=O)C(=C)C**

{"atoms": ["C", "C", "C", "C", "C", "O", "C", "C", "C", "H", "H", "H", "H", "H", "H", "H", "H", "H", "H"],
 "positions": [[0.91, 2.825, -1.374], [0.328, 1.751, -0.822], [1.051, 0.521, -0.572], [0.55, -0.607, -0.021], [1.506, -1.713, 0.182], [1.229, -2.79, 0.663], [-0.859, -0.792, 0.397], [-1.848, -0.721, -0.498], [-1.103, -1.06, 1.853], [1.95, 2.809, -1.669], [0.359, 3.738, -1.541], [-0.715, 1.784, -0.536], [2.105, 0.522, -0.837], [2.536, -1.492, -0.155], [-2.877, -0.864, -0.198], [-1.647, -0.537, -1.545], [-0.563, -1.951, 2.172], [-0.746, -0.224, 2.457], [-2.164, -1.2, 2.046]]}

Double bonds: C1=C2, C3=C4, C5=O6, C7=C8

Angles: C1–C2–C3 122°, C2–C3–C4 126°, C3–C4–C5 116°, C3–C4–C7 125°, C5–C4–C7 119°, C4–C5–O6 125°, C4–C7–C8 121°, C4–C7–C9 117°, C8–C7–C9 123°

C3=C4 E: C2 and C5 on opposite sides

**C=CCC(=C)/C=C\[S@@](C)=O**

{"atoms": ["C", "C", "C", "C", "C", "C", "C", "S", "C", "O", "H", "H", "H", "H", "H", "H", "H", "H", "H", "H", "H", "H"],
 "positions": [[-0.07, 0.555, -2.083], [-1.114, -0.03, -1.498], [-1.705, 0.363, -0.17], [-0.848, 1.289, 0.648], [-1.171, 2.588, 0.763], [0.351, 0.825, 1.348], [0.929, -0.382, 1.414], [0.389, -1.927, 0.718], [1.834, -2.151, -0.328], [0.523, -2.915, 1.817], [0.273, 0.232, -3.054], [0.459, 1.373, -1.611], [-1.617, -0.844, -2.007], [-2.666, 0.851, -0.352], [-1.926, -0.541, 0.398], [-2.046, 2.993, 0.274], [-0.565, 3.265, 1.349], [0.848, 1.607, 1.914], [1.809, -0.528, 2.034], [2.721, -2.126, 0.303], [1.855, -1.368, -1.083], [1.731, -3.129, -0.791]]}

Double bonds: C1=C2, C4=C5, C6=C7, S8=O10

Angles: C1–C2–C3 125°, C2–C3–C4 115°, C3–C4–C5 120°, C3–C4–C6 122°, C5–C4–C6 118°, C4–C6–C7 131°, C6–C7–S8 129°, C7–S8–C9 95°, C7–S8–O10 105°, C9–S8–O10 106°

C6=C7 Z: C4 and S8 on the same side

**N#Cc1ccc(C[C@@](O)(C#N)C2CC2)cc1**

{"atoms": ["N", "C", "C", "C", "C", "C", "C", "C", "O", "C", "N", "C", "C", "C", "C", "C", "H", "H", "H", "H", "H", "H", "H", "H", "H", "H", "H", "H"],
 "positions": [[-3.926, -1.206, -3.905], [-2.978, -1.131, -3.245], [-1.806, -1.04, -2.423], [-0.751, -0.208, -2.798], [0.377, -0.123, -1.994], [0.467, -0.856, -0.81], [1.672, -0.732, 0.079], [1.611, 0.457, 1.05], [2.822, 0.391, 1.783], [1.579, 1.725, 0.279], [1.557, 2.719, -0.311], [0.423, 0.383, 1.979], [-0.03, 1.607, 2.731], [-0.892, 1.021, 1.649], [-0.592, -1.69, -0.452], [-1.724, -1.788, -1.246], [-0.818, 0.364, -3.712], [1.19, 0.526, -2.288], [2.581, -0.627, -0.512], [1.782, -1.621, 0.7], [2.756, 1.014, 2.514], [0.396, -0.556, 2.519], [-0.335, 1.478, 3.757], [0.459, 2.545, 2.508], [-0.965, 1.569, 0.722], [-1.784, 0.485, 1.936], [-0.529, -2.271, 0.458], [-2.542, -2.436, -0.967]]}

Triple bonds: N1#C2, C10#N11
Aromatic bonds: C3:C4, C3:C16, C4:C5, C5:C6, C6:C15, C15:C16

Angles: N1–C2–C3 180°, C2–C3–C4 120°, C2–C3–C16 120°, C4–C3–C16 120°, C3–C4–C5 120°, C4–C5–C6 121°, C5–C6–C7 121°, C5–C6–C15 119°, C7–C6–C15 120°, C6–C7–C8 114°, C7–C8–O9 105°, C7–C8–C10 109°, C7–C8–C12 112°, O9–C8–C10 109°, O9–C8–C12 111°, C10–C8–C12 110°, C8–C10–N11 179°, C8–C12–C13 120°, C8–C12–C14 122°, C13–C12–C14 60°, C12–C13–C14 60°, C12–C14–C13 60°, C6–C15–C16 121°, C3–C16–C15 120°